Calculated tautomers (gas phase, 298.15 K, ±0.5 kcal/mol)

| tautomer A | tautomer B | ΔH (A to B) (kcal/mol) | ΔG (A to B) (kcal/mol) |
| --- | --- | --- | --- |
| C=CCCC(O)=C[N+](=O)[O-] | C=CCCC(=O)C[N+](=O)[O-] | 1.4 | 0.5 |
| C=CCCC(O)=C[N+](=O)[O-] | C=CCC=C(O)C[N+](=O)[O-] | 8.1 | 7.2 |
| C=CCCC(O)=C[N+](=O)[O-] | C=CCCC(=O)C=[N+]([O-])O | 9.2 | 8.5 |
| C=CCCC(O)=C[N+](=O)[O-] | C=CCC=C(O)C=[N+]([O-])O | 13.8 | 13.0 |
| C#CCC(CC=O)C1CO1 | C#CCC(C=CO)C1CO1 | 9.5 | 9.3 |
| CC(=O)Oc1cc(C2CC2)ccn1 | C=C(O)Oc1cc(C2CC2)ccn1 | 20.3 | 21.5 |